## Bond strengths, calculated (isolated molecules, 298.15 K, some bonds left out, ±2 kJ/mol)

### Cc1ccc(CC(=O)C=C(O)C#N)cc1

bond: radicals formed | bond dissociation enthalpy (kJ/mol)
C-C: methyl radical, [CH3] + N#CC(O)=CC(=O)Cc1cc[c]cc1 | 434.7
C-C: Cc1cc[c]cc1 + [CH2]C(=O)C=C(O)C#N | 406.4
C-C: [CH2]c1ccc(C)cc1 + N#CC(O)=C[C]=O | 326.3
C-C: Cc1ccc(C[C]=O)cc1 + [CH]=C(O)C#N | 452.7
C-O: Cc1ccc(CC(=O)C=[C]C#N)cc1 + hydroxyl radical, [OH] | 463.9
C-H: [CH2]c1ccc(CC(=O)C=C(O)C#N)cc1 + hydrogen atom, [H] | 374.9
C-H: Cc1[c]cc(CC(=O)C=C(O)C#N)cc1 + hydrogen atom, [H] | 472.2
C-H: Cc1c[c]c(CC(=O)C=C(O)C#N)cc1 + hydrogen atom, [H] | 471.4
C-H: Cc1ccc([CH]C(=O)C=C(O)C#N)cc1 + hydrogen atom, [H] | 341.6
C-H: Cc1ccc(CC(=O)[C]=C(O)C#N)cc1 + hydrogen atom, [H] | 490.5
O-H: Cc1ccc(CC(=O)C=C([O])C#N)cc1 + hydrogen atom, [H] | 404.4

### CC(C)(C)C(C)(C)CS(C)(=O)=O

C-C: methyl radical, [CH3] + C[C](C)C(C)(C)CS(C)(=O)=O | 348.4
C-C: tert-butyl radical, C[C](C)C + C[C](C)CS(C)(=O)=O | 313.4
C-C: C[C](CS(C)(=O)=O)C(C)(C)C + methyl radical, [CH3] | 334.8
C-C: C[C](C)C(C)(C)C + [CH2]S(C)(=O)=O | 358.4
C-S: [CH2]C(C)(C)C(C)(C)C + C[S](=O)=O | 292.6
C-S: CC(C)(C)C(C)(C)C[S](=O)=O + methyl radical, [CH3] | 294.7
C-H: [CH2]C(C)(C)C(C)(C)CS(C)(=O)=O + hydrogen atom, [H] | 424.9
C-H: [CH2]C(C)(CS(C)(=O)=O)C(C)(C)C + hydrogen atom, [H] | 425.4
C-H: CC(C)(C)C(C)(C)[CH]S(C)(=O)=O + hydrogen atom, [H] | 415.4
C-H: [CH2]S(=O)(=O)CC(C)(C)C(C)(C)C + hydrogen atom, [H] | 437.6